**Computed bond dissociation enthalpies (gas phase, 298.15 K, some bonds left out, ±0.4 kcal/mol)**

COC(=O)[SiH2]C

bond: radicals formed; bond dissociation enthalpy (kcal/mol)
- C-O: methyl radical, [CH3] + C[SiH2]C([O])=O; 70.8
- C-Si: CO[C]=O + C[SiH2]; 85.0
- C-Si: COC(=O)[SiH2] + methyl radical, [CH3]; 89.7
- Si-H: COC(=O)[SiH]C + hydrogen atom, [H]; 91.6
- C-O: methoxy radical, C[O] + C[SiH2][C]=O; 93.8
- C-H: [CH2]OC(=O)[SiH2]C + hydrogen atom, [H]; 99.1
- C-H: [CH2][SiH2]C(=O)OC + hydrogen atom, [H]; 101.7

NCCC=CCBr

- C-Br: [CH2]C=CCCN + bromine atom, [Br]; 57.0
- C-C: [CH2]N + [CH2]C=CCBr; 67.7
- C-H: NC[CH]C=CCBr + hydrogen atom, [H]; 85.0
- C-N: amino radical, [NH2] + [CH2]CC=CCBr; 86.7
- C-H: NCCC=C[CH]Br + hydrogen atom, [H]; 86.9
- C-H: N[CH]CC=CCBr + hydrogen atom, [H]; 91.4
- N-H: [NH]CCC=CCBr + hydrogen atom, [H]; 100.6
- C-C: [CH]=CCCN + [CH2]Br; 101.7
- C-C: [CH2]CN + [CH]=CCBr; 103.0
- C-H: NCC[C]=CCBr + hydrogen atom, [H]; 108.4
- C-H: NCCC=[C]CBr + hydrogen atom, [H]; 110.5

c1cnc2ccoc2c1

- C-H: [c]1ccc2occc2n1 + hydrogen atom, [H]; 108.2
- C-H: [c]1cnc2ccoc2c1 + hydrogen atom, [H]; 113.6
- C-H: [c]1ccnc2ccoc12 + hydrogen atom, [H]; 114.0
- C-H: [c]1cc2ncccc2o1 + hydrogen atom, [H]; 119.3
- C-H: [c]1coc2cccnc12 + hydrogen atom, [H]; 121.0

Nc1nc(C2CC2)cs1

- N-H: [NH]c1nc(C2CC2)cs1 + hydrogen atom, [H]; 84.3
- C-H: Nc1nc([C]2CC2)cs1 + hydrogen atom, [H]; 97.5
- C-N: amino radical, [NH2] + [c]1nc(C2CC2)cs1; 103.6
- C-H: Nc1nc(C2[CH]C2)cs1 + hydrogen atom, [H]; 108.5
- C-C: Nc1n[c]cs1 + [CH]1CC1; 114.9
- C-H: Nc1nc(C2CC2)[c]s1 + hydrogen atom, [H]; 118.3

C=NCCOC

- C-N: C=[N] + [CH2]COC; 74.2
- C-C: [CH2]N=C + [CH2]OC; 74.7
- C-O: C=NCC[O] + methyl radical, [CH3]; 83.7
- C-O: [CH2]CN=C + methoxy radical, C[O]; 86.3
- C-H: C=N[CH]COC + hydrogen atom, [H]; 87.0
- C-H: [CH2]OCCN=C + hydrogen atom, [H]; 96.2
- C-H: C=NC[CH]OC + hydrogen atom, [H]; 96.2
- C-H: [CH]=NCCOC + hydrogen atom, [H]; 97.6

CC(=O)NCNCF

- C-N: [CH2]NC(C)=O + [NH]CF; 83.3
- C-C: methyl radical, [CH3] + O=[C]NCNCF; 88.9
- C-N: CC([NH])=O + [CH2]NCF; 93.6
- C-N: CC(=O)NC[NH] + [CH2]F; 93.9
- C-H: CC(=O)N[CH]NCF + hydrogen atom, [H]; 96.4
- C-H: [CH2]C(=O)NCNCF + hydrogen atom, [H]; 98.3
- C-N: acetyl radical, C[C]=O + [NH]CNCF; 98.4
- C-H: CC(=O)NCN[CH]F + hydrogen atom, [H]; 100.9
- N-H: CC(=O)NC[N]CF + hydrogen atom, [H]; 102.6
- N-H: CC(=O)[N]CNCF + hydrogen atom, [H]; 107.9

FC(F)C1NCCCO1

- C-C: F[CH]F + [CH]1NCCCO1; 88.7
- C-H: FC(F)[C]1NCCCO1 + hydrogen atom, [H]; 91.7
- C-H: FC(F)C1N[CH]CCO1 + hydrogen atom, [H]; 92.7
- C-H: FC(F)C1NCC[CH]O1 + hydrogen atom, [H]; 95.4
- N-H: FC(F)C1[N]CCCO1 + hydrogen atom, [H]; 98.1
- C-H: FC(F)C1NC[CH]CO1 + hydrogen atom, [H]; 100.3
- C-H: F[C](F)C1NCCCO1 + hydrogen atom, [H]; 102.3
- C-F: fluorine atom, [F] + F[CH]C1NCCCO1; 120.1

O=C(CO)C(O)Br

- C-Br: O=C([CH]O)CO + bromine atom, [Br]; 52.7
- C-H: O=C([CH]O)C(O)Br + hydrogen atom, [H]; 79.8
- C-C: O=[C]CO + O[CH]Br; 83.0
- C-H: O=C(CO)[C](O)Br + hydrogen atom, [H]; 84.0
- C-C: O=[C]C(O)Br + [CH2]O; 85.7
- C-O: [CH2]C(=O)C(O)Br + hydroxyl radical, [OH]; 87.7
- C-O: O=C([CH]Br)CO + hydroxyl radical, [OH]; 89.5
- O-H: [O]C(Br)C(=O)CO + hydrogen atom, [H]; 104.3
- O-H: [O]CC(=O)C(O)Br + hydrogen atom, [H]; 107.9